A relaxed molecule: calculated positions (Å); atoms in the order of the SMILES, hydrogens last

COCCOC(=N)CC(F)F

Double bond: C6=N7

Angles: C1–O2–C3 114°, O2–C3–C4 114°, C3–C4–O5 113°, C4–O5–C6 116°, O5–C6–N7 123°, O5–C6–C8 109°, N7–C6–C8 128°, C6–C8–C9 112°, C8–C9–F10 110°, C8–C9–F11 110°, F10–C9–F11 107°

atom x y z
C1 -1.05 2.51 0.49
O2 -1.67 2.27 -0.75
C3 -1.92 0.91 -1.01
C4 -0.73 0.16 -1.58
O5 0.31 -0.05 -0.61
C6 0.14 -1.10 0.22
N7 -0.88 -1.85 0.17
C8 1.31 -1.18 1.16
C9 2.62 -1.35 0.43
F10 2.62 -2.53 -0.25
F11 3.64 -1.40 1.33
H12 -1.10 3.59 0.66
H13 -1.58 2.00 1.30
H14 0.00 2.20 0.50
H15 -2.71 0.88 -1.76
H16 -2.28 0.40 -0.12
H17 -1.05 -0.80 -1.98
H18 -0.26 0.76 -2.36
H19 -0.80 -2.59 0.85
H20 1.19 -2.03 1.84
H21 1.37 -0.27 1.75
H22 2.82 -0.55 -0.28